# Computed conformers (isolated molecules, atoms numbered as in the SMILES, hydrogens last, ±0.4 kJ/mol)

## O=C(O)[C@H]1OCC[C@]23SCN[C@H]2C[C@@H]13

conformer: shape | energy above the lowest (kJ/mol)
- 1: O1-C2-O3-H15 -2°; O1-C2-C4-O5 2°; C2 on C4 axial; S9 on C8 axial; C12 on C8 equatorial; C13 on C14 equatorial | 0.00
- 2: O1-C2-O3-H15 3°; O1-C2-C4-O5 178°; C2 on C4 axial; S9 on C8 axial; C12 on C8 equatorial; C13 on C14 equatorial | 0.13
- 3: O1-C2-O3-H15 2°; O1-C2-C4-O5 -168° | 13.00
- 4: O1-C2-O3-H15 -2°; O1-C2-C4-O5 -5°; C2 on C4 axial; S9 on C8 axial; C12 on C8 equatorial; C13 on C14 equatorial | 14.95
- 5: O1-C2-O3-H15 177°; O1-C2-C4-O5 -179°; hydrogen bond O3-H···O5 1.91 Å | 18.11

## O=C(O)[C@H]1OCC[C@]23SCN[C@@H]2C[C@H]13

- 1: O1-C2-O3-H15 -1°; O1-C2-C4-O5 -9°; C2 on C4 axial; S9 on C8 axial; C12 on C8 axial; C13 on C14 axial | 0.00
- 2: O1-C2-O3-H15 180°; O1-C2-C4-O5 -162°; C2 on C4 axial; S9 on C8 axial; C12 on C8 axial; C13 on C14 axial; hydrogen bond O3-H···O5 1.98 Å | 0.46
- 3: O1-C2-O3-H15 0°; O1-C2-C4-O5 -171°; C2 on C4 axial; S9 on C8 axial; C12 on C8 axial; C13 on C14 axial | 2.32
- 4: O1-C2-O3-H15 179°; O1-C2-C4-O5 -174°; hydrogen bond O3-H···O5 1.90 Å | 8.30
- 5: O1-C2-O3-H15 179°; O1-C2-C4-O5 179°; hydrogen bond O3-H···O5 1.88 Å | 16.09

## O=C(O)[C@H]1OCC[C@]23SCN[C@@H]2C[C@@H]13

- 1: O1-C2-O3-H15 174°; O1-C2-C4-O5 -172°; hydrogen bond O3-H···O5 1.93 Å | 0.00
- 2: O1-C2-O3-H15 3°; O1-C2-C4-O5 -149° | 8.79
- 3: O1-C2-O3-H15 1°; O1-C2-C4-O5 23° | 14.30
- 4: O1-C2-O3-H15 2°; O1-C2-C4-O5 -152° | 20.73

## O=C(O)[C@H]1OCC[C@@]23SCN[C@@H]2C[C@H]13

- 1: O1-C2-O3-H15 179°; O1-C2-C4-O5 -178°; C2 on C4 equatorial; S9 on C8 axial; C12 on C8 equatorial; C13 on C14 equatorial; hydrogen bond O3-H···O5 1.89 Å | 0.00
- 2: O1-C2-O3-H15 0°; O1-C2-C4-O5 -12°; C2 on C4 equatorial; S9 on C8 axial; C12 on C8 equatorial; C13 on C14 equatorial | 9.39
- 3: O1-C2-O3-H15 1°; O1-C2-C4-O5 -132°; C2 on C4 equatorial; S9 on C8 axial; C12 on C8 equatorial; C13 on C14 equatorial | 10.10
- 4: O1-C2-O3-H15 180°; O1-C2-C4-O5 -179°; C2 on C4 equatorial; S9 on C8 axial; C12 on C8 equatorial; C13 on C14 equatorial; hydrogen bond O3-H···O5 1.89 Å | 15.46
- 5: O1-C2-O3-H15 0°; O1-C2-C4-O5 -140° | 21.69

## O=C(O)[C@H]1OCN[C@H]2CCCC[C@H]21

- 1: O1-C2-O3-H14 -180°; O1-C2-C4-O5 177°; C2 on C4 equatorial; C9 on C8 equatorial; C12 on C13 axial; N7 on C8 axial; C4 on C13 equatorial; hydrogen bond O3-H···O5 1.90 Å | 0.00
- 2: O1-C2-O3-H14 0°; O1-C2-C4-O5 174°; C2 on C4 equatorial; C9 on C8 equatorial; C12 on C13 axial; N7 on C8 axial; C4 on C13 equatorial | 10.15
- 3: O1-C2-O3-H14 0°; O1-C2-C4-O5 -5°; C2 on C4 equatorial; C9 on C8 equatorial; C12 on C13 axial; N7 on C8 axial; C4 on C13 equatorial | 10.31
- 4: O1-C2-O3-H14 0°; O1-C2-C4-O5 -9° | 21.93
- 5: O1-C2-O3-H14 -1°; O1-C2-C4-O5 175° | 21.95

## O=C(O)[C@H]1OCN[C@H]2CCCC[C@@H]21

- 1: O1-C2-O3-H14 -2°; O1-C2-C4-O5 136°; C2 on C4 equatorial; C9 on C8 equatorial; C12 on C13 equatorial; N7 on C8 equatorial; C4 on C13 equatorial | 0.00
- 2: O1-C2-O3-H14 -177°; O1-C2-C4-O5 166°; C2 on C4 equatorial; C9 on C8 equatorial; C12 on C13 equatorial; N7 on C8 equatorial; C4 on C13 equatorial; hydrogen bond O3-H···O5 1.89 Å | 4.65
- 3: O1-C2-O3-H14 -2°; O1-C2-C4-O5 136°; C2 on C4 equatorial; C9 on C8 equatorial; C12 on C13 equatorial; N7 on C8 equatorial; C4 on C13 equatorial | 13.84
- 4: O1-C2-O3-H14 2°; O1-C2-C4-O5 -109°; C2 on C4 equatorial; C9 on C8 equatorial; C12 on C13 equatorial; N7 on C8 equatorial; C4 on C13 equatorial | 15.07
- 5: O1-C2-O3-H14 -1°; O1-C2-C4-O5 -46°; C2 on C4 equatorial; C9 on C8 equatorial; C12 on C13 equatorial; N7 on C8 equatorial; C4 on C13 equatorial | 16.09